# Reaction energies (computed, isolated molecules, 298.15 K, from a machine-learned potential, ±0.8 kcal/mol)

{"reaction": "NC(=O)c1nc(CO)cc(C(F)(F)F)n1 + ClCl -> NC(=O)c1nc(CO)c(Cl)c(C(F)(F)F)n1 + Cl", "heat_of_reaction_kcal_per_mol": -24.3, "delta_g_kcal_per_mol": -23.3}
{"reaction": "CSC1CCCC(Cl)O1 + O -> CSC1CCCC(O)O1 + Cl", "heat_of_reaction_kcal_per_mol": 1.6, "delta_g_kcal_per_mol": 2.1}
{"reaction": "CC(=O)c1cc(C(=O)O)nc(C(C)=O)n1 + O -> CC(=O)c1nc(C(=O)O)cc(C(C)(O)O)n1", "heat_of_reaction_kcal_per_mol": -5.2, "delta_g_kcal_per_mol": 6.7}
{"reaction": "O=C(O)N(C(=O)O)c1ccco1 + O[N+](=O)[O-] -> O=C(O)N(C(=O)O)c1occc1[N+](=O)[O-] + O", "heat_of_reaction_kcal_per_mol": -26.0, "delta_g_kcal_per_mol": -24.3}
{"reaction": "[N-]=[N+]=CCC=CCF + O -> [N-]=[N+]=CCC(O)CCF", "heat_of_reaction_kcal_per_mol": -12.2, "delta_g_kcal_per_mol": -0.2}